Calculated isomers of C12H12N6 (isolated molecules, 298.15 K, machine-learned potential, ±1.2 kJ/mol)

isomer	relative enthalpy (kJ/mol)
C(=N\c1cnncn1)/c1ccc2c(n1)CCCN2	0
C(=N/c1cnncn1)/c1ccc2c(n1)CCCN2	15